Computed forces (kcal/mol/Å, ±0.2) and positions (Å), distorted molecules. Atoms in the order of the SMILES, hydrogens last

# C=COCSC

Energy above the relaxed shape: 67.5 kcal/mol

C1: force (80.6, 35.7, -106.2); at (1.674, 1.418, 0.915)
C2: force (25.7, -1.7, -91.2); at (1.313, 1.263, -0.333)
O3: force (47.9, 14.6, -20.8); at (0.098, 0.871, -0.871)
C4: force (-29.5, 1.6, 108.1); at (-0.865, 0.628, 0.011)
S5: force (-41.1, -7.2, -58.4); at (-0.582, -0.985, 1.040)
C6: force (260.8, 62.0, 62.2); at (-1.197, -2.246, -0.503)
H7: force (-90.8, -39.4, 131.0); at (1.097, 1.125, 1.602)
H8: force (11.9, 3.8, 13.6); at (2.682, 1.728, 1.022)
H9: force (-36.5, -0.4, 36.0); at (2.073, 1.391, -1.197)
H10: force (0.6, -28.3, -45.5); at (-0.895, 1.405, 0.914)
H11: force (3.6, -6.2, -1.1); at (-1.843, 0.623, -0.464)
H12: force (-178.8, 57.4, -72.7); at (-1.934, -1.896, -0.940)
H13: force (-3.4, -40.9, 2.6); at (-1.014, -3.168, -0.070)
H14: force (-50.8, -51.1, 42.3); at (-0.279, -1.776, -1.243)

Bond to hydrogen, length, relaxed length, force on H away from its neighbour:
C1–H7 0.944 1.079 163.1
C1–H8 1.060 1.078 13.8
C2–H9 1.158 1.080 -50.9
C4–H10 1.192 1.092 -52.9
C4–H11 1.087 1.087 -2.7
C6–H12 0.926 1.088 198.4
C6–H13 1.035 1.087 36.9
C6–H14 1.269 1.086 -80.3

# NC(=O)/C=C/OCB(O)O

Energy above the relaxed shape: 20.3 kcal/mol

N1: force (3.2, 0.6, -2.2); at (2.646, 0.398, -2.653)
C2: force (-2.6, -3.7, 12.7); at (1.309, 0.621, -2.496)
O3: force (-1.1, 1.8, -4.8); at (0.629, 1.093, -3.390)
C4: force (20.8, 2.9, -20.8); at (0.781, 0.264, -1.161)
C5: force (115.4, 39.8, -181.0); at (-0.526, 0.451, -0.941)
O6: force (-135.5, -60.3, 250.4); at (-1.129, 0.227, 0.048)
C7: force (6.0, 9.6, -30.8); at (-0.476, -0.342, 1.288)
B8: force (-9.0, 4.2, -6.2); at (-1.490, -0.556, 2.482)
O9: force (2.0, 1.1, -4.4); at (-1.010, -1.073, 3.641)
O10: force (0.0, 0.1, -0.6); at (-2.800, -0.232, 2.360)
H11: force (-0.5, 0.0, -0.2); at (3.178, -0.103, -1.970)
H12: force (0.2, -0.2, -0.1); at (3.037, 0.543, -3.565)
H13: force (-0.2, -0.1, 0.2); at (1.449, -0.129, -0.410)
H14: force (4.4, 2.6, -9.8); at (-1.154, 0.852, -1.725)
H15: force (-1.0, -0.7, -1.5); at (0.326, 0.346, 1.568)
H16: force (-0.5, 1.7, -0.7); at (-0.005, -1.284, 0.993)
H17: force (-0.1, 0.1, -0.2); at (-1.695, -1.165, 4.307)
H18: force (-1.5, 0.3, 0.1); at (-2.987, 0.120, 1.487)

Bond to hydrogen, length, relaxed length, force on H away from its neighbour:
N1–H11 1.000 1.000 -0.4
N1–H12 1.003 1.003 0.1
C4–H13 1.079 1.079 0.1
C5–H14 1.082 1.082 5.5
C7–H15 1.093 1.093 -1.6
C7–H16 1.094 1.094 -1.5
O9–H17 0.960 0.960 -0.1
O10–H18 0.960 0.960 0.3

# N#Cc1ccc(/C=C/C=C\C=C/CCO)cc1

Energy above the relaxed shape: 60.6 kcal/mol

N1: force (-71.0, -29.7, 66.8); at (6.693, 0.854, -4.305)
C2: force (78.7, 36.9, -81.5); at (5.825, 0.502, -3.547)
C3: force (-18.4, 11.6, 14.5); at (4.737, 0.082, -2.745)
C4: force (-1.6, -141.5, 72.1); at (3.657, 0.975, -2.505)
C5: force (14.6, 55.8, -35.1); at (2.609, 0.593, -1.617)
C6: force (-12.9, -141.2, 78.7); at (2.648, -0.634, -1.084)
C7: force (91.9, 7.1, -76.7); at (1.534, -1.253, -0.082)
C8: force (-16.8, 5.3, -0.2); at (0.499, -0.526, 0.255)
C9: force (-2.0, 46.1, -6.8); at (-0.458, -1.160, 1.092)
C10: force (-106.3, -70.8, 69.3); at (-1.475, -0.445, 1.549)
C11: force (18.1, 75.6, -39.1); at (-1.995, 0.833, 1.295)
C12: force (-31.9, -72.7, 31.9); at (-3.068, 1.534, 1.706)
C13: force (-1.0, 64.6, 4.5); at (-4.153, 0.850, 2.547)
C14: force (-3.1, -131.3, 58.1); at (-5.342, 0.447, 1.727)
O15: force (42.6, 40.1, -23.7); at (-5.018, -0.715, 0.895)
C16: force (14.1, 87.1, -51.8); at (3.729, -1.615, -1.301)
C17: force (-65.7, -12.4, 32.7); at (4.814, -1.188, -2.156)
H18: force (4.7, 123.7, -55.7); at (3.640, 1.877, -2.840)
H19: force (18.8, -22.0, -6.9); at (1.810, 1.343, -1.379)
H20: force (-6.9, 36.1, -0.3); at (1.688, -2.347, 0.156)
H21: force (7.3, -21.2, 11.3); at (0.317, 0.503, -0.124)
H22: force (3.7, -22.0, 5.0); at (-0.323, -2.158, 1.400)
H23: force (43.0, 26.3, -22.9); at (-2.273, -1.070, 2.171)
H24: force (22.0, -6.7, -6.7); at (-1.487, 1.499, 0.612)
H25: force (2.0, 19.4, -9.1); at (-3.292, 2.495, 1.329)
H26: force (0.1, -20.2, 6.1); at (-3.720, 0.074, 3.130)
H27: force (5.0, -6.3, -2.0); at (-4.536, 1.606, 3.262)
H28: force (-29.4, 71.8, -49.7); at (-5.754, 1.153, 1.155)
H29: force (33.6, 23.1, -16.0); at (-6.197, 0.000, 2.370)
H30: force (-40.0, -22.0, 24.9); at (-4.223, -0.393, 0.348)
H31: force (-7.0, -8.1, 9.9); at (3.748, -2.605, -0.909)
H32: force (13.8, -2.6, -1.9); at (5.584, -1.883, -2.402)

Bond to hydrogen, length, relaxed length, force on H away from its neighbour:
C4–H18 0.962 1.079 135.2
C5–H19 1.121 1.080 -29.6
C7–H20 1.130 1.084 -35.9
C8–H21 1.112 1.082 -24.7
C9–H22 1.053 1.084 22.8
C10–H23 1.189 1.081 -54.7
C11–H24 1.081 1.083 10.4
C12–H25 1.056 1.085 20.5
C13–H26 1.063 1.089 18.1
C13–H27 1.109 1.092 -7.3
C14–H28 0.998 1.095 91.4
C14–H29 1.159 1.087 -42.6
O15–H30 1.017 0.961 -51.6
C16–H31 1.065 1.082 11.0
C17–H32 1.066 1.079 12.1

# NC(=O)CC[C@@H](Br)c1ccco1

Energy above the relaxed shape: 3.8 kcal/mol

N1: force (0.2, -0.3, 0.2); at (-0.614, -2.500, 1.709)
C2: force (0.5, 0.3, 0.2); at (-1.298, -1.462, 1.163)
O3: force (-0.8, -0.6, 0.3); at (-2.285, -1.629, 0.473)
C4: force (-0.5, -0.1, 0.6); at (-0.751, -0.088, 1.505)
C5: force (-0.2, -1.4, -1.1); at (-1.344, 1.016, 0.640)
C6: force (-28.9, -45.6, -22.2); at (-1.010, 0.828, -0.833)
Br7: force (0.4, -0.4, 0.4); at (-1.775, 2.339, -1.843)
C8: force (-0.7, -2.6, -1.8); at (0.431, 0.714, -1.109)
C9: force (0.4, 0.4, 0.1); at (1.156, -0.190, -1.817)
C10: force (0.0, -0.4, -0.3); at (2.527, 0.199, -1.682)
C11: force (-0.3, -0.1, -0.2); at (2.525, 1.306, -0.902)
O12: force (0.0, 0.3, 0.5); at (1.257, 1.635, -0.537)
H13: force (-0.3, -0.1, -0.3); at (0.220, -2.360, 2.245)
H14: force (0.2, 0.4, 0.1); at (-0.939, -3.433, 1.532)
H15: force (0.0, -0.1, -0.1); at (0.338, -0.100, 1.426)
H16: force (0.1, 0.0, -0.4); at (-0.990, 0.106, 2.553)
H17: force (-0.1, 0.0, -0.3); at (-0.953, 1.978, 0.972)
H18: force (-0.4, 0.0, 0.0); at (-2.426, 1.033, 0.748)
H19: force (30.4, 49.9, 23.8); at (-1.568, -0.132, -1.272)
H20: force (0.0, 0.2, 0.3); at (0.757, -1.024, -2.368)
H21: force (-0.3, 0.3, 0.3); at (3.391, -0.278, -2.111)
H22: force (0.0, 0.1, 0.0); at (3.300, 1.952, -0.534)

Bond to hydrogen, length, relaxed length, force on H away from its neighbour:
N1–H13 1.001 1.001 -0.4
N1–H14 1.004 1.004 -0.5
C4–H15 1.092 1.092 0.0
C4–H16 1.092 1.092 -0.4
C5–H17 1.090 1.090 -0.1
C5–H18 1.088 1.088 0.4
C6–H19 1.194 1.086 -63.1
C9–H20 1.076 1.076 -0.3
C10–H21 1.076 1.076 -0.5
C11–H22 1.074 1.074 0.1

# CCCC[C@@H](Cl)Cc1ccccc1

Energy above the relaxed shape: 61.7 kcal/mol

C1: force (-26.2, -106.7, -54.0); at (2.429, 3.207, -2.105)
C2: force (60.1, 78.1, 17.1); at (2.051, 2.121, -1.049)
C3: force (-109.0, -64.7, -27.4); at (1.452, 0.950, -1.628)
C4: force (-68.8, 64.1, 19.3); at (1.066, -0.128, -0.553)
C5: force (27.8, 2.2, -41.9); at (0.235, -1.320, -0.991)
Cl6: force (-9.2, 3.3, 2.4); at (1.330, -2.257, -2.169)
C7: force (70.4, 61.6, 111.5); at (-0.187, -2.290, 0.044)
C8: force (19.2, -53.5, -34.5); at (-1.139, -1.564, 1.035)
C9: force (-16.1, 26.3, 37.5); at (-2.469, -1.445, 0.591)
C10: force (12.7, -4.8, -51.2); at (-3.376, -0.837, 1.482)
C11: force (-129.0, 6.2, -30.7); at (-2.931, -0.336, 2.738)
C12: force (102.4, -90.6, -130.6); at (-1.734, -0.520, 3.203)
C13: force (-130.0, 72.7, 38.7); at (-0.705, -1.262, 2.289)
H14: force (-25.5, 11.4, 19.6); at (3.129, 2.756, -2.890)
H15: force (44.3, 76.5, 44.6); at (2.912, 3.993, -1.744)
H16: force (-2.7, 3.2, -8.7); at (1.515, 3.533, -2.581)
H17: force (-7.6, -9.8, -6.4); at (2.998, 1.909, -0.512)
H18: force (-13.1, -15.6, -5.0); at (1.498, 2.679, -0.280)
H19: force (4.0, 11.2, 5.4); at (2.017, 0.436, -2.417)
H20: force (56.2, -1.9, 18.4); at (0.374, 1.184, -2.130)
H21: force (35.6, -30.0, -40.1); at (0.402, 0.452, 0.280)
H22: force (36.2, -22.2, 26.6); at (1.956, -0.415, -0.106)
H23: force (8.0, 2.9, 4.8); at (-0.628, -1.037, -1.613)
H24: force (-36.4, 18.3, -39.5); at (0.731, -2.637, 0.728)
H25: force (-37.9, -62.7, -33.4); at (-0.556, -3.146, -0.333)
H26: force (-0.9, 4.3, 13.0); at (-2.738, -1.786, -0.416)
H27: force (8.3, -0.6, 21.7); at (-4.373, -0.663, 1.045)
H28: force (24.7, -2.6, -7.0); at (-3.762, 0.101, 3.343)
H29: force (38.4, 35.4, 112.3); at (-1.507, -0.221, 4.098)
H30: force (64.2, -12.0, 17.6); at (0.247, -1.330, 2.624)

Bond to hydrogen, length, relaxed length, force on H away from its neighbour:
C1–H14 1.144 1.090 -33.5
C1–H15 0.991 1.088 98.5
C1–H16 1.081 1.090 7.1
C2–H17 1.109 1.094 -7.7
C2–H18 1.099 1.092 -4.8
C3–H19 1.098 1.092 -7.1
C3–H20 1.212 1.094 -58.0
C4–H21 1.213 1.093 -61.4
C4–H22 1.036 1.094 48.7
C5–H23 1.101 1.089 -8.2
C7–H24 1.196 1.090 -55.8
C7–H25 1.005 1.091 79.8
C9–H26 1.097 1.084 -13.1
C10–H27 1.102 1.081 -16.2
C11–H28 1.117 1.080 -23.2
C12–H29 0.971 1.081 123.4
C13–H30 1.012 1.082 67.1

# O=C[C@@H]1CC[C@H](S)C1

Energy above the relaxed shape: 101.2 kcal/mol

O1: force (46.2, 11.1, -66.3); at (0.946, 0.005, 2.098)
C2: force (-8.0, 85.7, 186.5); at (1.542, 0.301, 1.021)
C3: force (-138.8, 21.9, 42.0); at (1.165, -0.187, -0.222)
C4: force (-128.1, 63.8, -1.5); at (0.580, 0.971, -0.917)
C5: force (110.8, -28.5, 113.0); at (-1.054, 0.855, -0.428)
C6: force (39.4, 43.9, 55.0); at (-1.260, -0.732, -0.316)
S7: force (-130.0, -63.6, -175.7); at (-2.268, -1.251, 1.220)
C8: force (-69.4, 29.6, 102.6); at (0.250, -1.315, -0.214)
H9: force (-35.3, -71.0, -19.5); at (2.288, 1.356, 1.141)
H10: force (214.9, -45.5, -129.5); at (1.940, -0.212, -0.691)
H11: force (22.7, -14.4, -25.2); at (0.386, 0.899, -1.961)
H12: force (0.4, -29.6, 3.8); at (0.932, 2.023, -0.735)
H13: force (-21.4, -35.6, -60.6); at (-0.959, 1.391, 0.675)
H14: force (-45.6, 34.6, -42.0); at (-1.708, 1.345, -1.022)
H15: force (-13.3, -11.9, -5.3); at (-1.724, -1.070, -1.217)
H16: force (139.5, 71.2, 136.6); at (-1.529, -0.873, 2.001)
H17: force (-6.0, 10.8, -20.0); at (0.379, -1.901, 0.731)
H18: force (21.9, -72.4, -93.8); at (0.292, -1.929, -0.972)

Bond to hydrogen, length, relaxed length, force on H away from its neighbour:
C2–H9 1.298 1.107 -79.8
C3–H10 0.906 1.091 252.1
C4–H11 1.064 1.090 21.6
C4–H12 1.124 1.091 -27.0
C5–H13 1.230 1.091 -71.5
C5–H14 1.010 1.087 71.0
C6–H15 1.068 1.091 14.0
S7–H16 1.140 1.339 207.7
C8–H17 1.119 1.087 -23.2
C8–H18 0.976 1.089 119.3

# OC/C=C/[C@@H]1C[C@H]1c1cccs1

Energy above the relaxed shape: 15.7 kcal/mol

O1: force (-0.3, 0.4, -0.1); at (-1.798, -0.771, 4.177)
C2: force (0.5, 0.5, 0.6); at (-2.410, -0.227, 3.012)
C3: force (-0.5, -0.1, 0.8); at (-1.445, -0.113, 1.877)
C4: force (-0.5, -0.3, -0.8); at (-1.590, -0.768, 0.724)
C5: force (0.2, -0.2, -0.6); at (-0.649, -0.727, -0.418)
C6: force (-0.4, 0.5, 0.4); at (0.433, -1.773, -0.539)
C7: force (1.4, -1.0, 1.0); at (0.788, -0.338, -0.233)
C8: force (9.2, 3.7, -6.8); at (1.449, 0.497, -1.257)
C9: force (12.1, 3.1, -6.9); at (0.926, 1.527, -1.990)
C10: force (60.1, -11.8, -12.2); at (1.869, 2.120, -2.875)
C11: force (-224.2, -43.9, 123.5); at (3.203, 1.557, -2.865)
S12: force (14.4, 12.3, -16.7); at (3.107, 0.251, -1.658)
H13: force (0.2, -0.2, -0.1); at (-1.418, -1.618, 3.934)
H14: force (-0.1, -0.2, -0.3); at (-3.275, -0.824, 2.710)
H15: force (0.1, -0.3, -0.3); at (-2.768, 0.756, 3.315)
H16: force (0.3, 0.3, 0.2); at (-0.582, 0.522, 2.041)
H17: force (0.6, 0.3, 0.0); at (-2.471, -1.392, 0.590)
H18: force (0.0, 0.0, 0.2); at (-1.090, -0.435, -1.363)
H19: force (0.1, 0.1, 0.0); at (0.525, -2.486, 0.266)
H20: force (0.0, -0.1, -0.2); at (0.669, -2.142, -1.526)
H21: force (0.1, -0.1, -0.7); at (1.100, -0.154, 0.788)
H22: force (1.0, 0.9, -1.3); at (-0.100, 1.851, -1.888)
H23: force (-3.5, 1.0, 0.5); at (1.646, 2.943, -3.536)
H24: force (129.3, 35.2, -80.0); at (3.987, 1.771, -3.352)

Bond to hydrogen, length, relaxed length, force on H away from its neighbour:
O1–H13 0.960 0.960 0.3
C2–H14 1.094 1.094 0.3
C2–H15 1.089 1.089 -0.4
C3–H16 1.084 1.084 0.4
C4–H17 1.088 1.088 -0.7
C5–H18 1.083 1.083 -0.2
C6–H19 1.079 1.079 -0.1
C6–H20 1.080 1.080 0.2
C7–H21 1.083 1.083 -0.6
C9–H22 1.081 1.081 -0.8
C10–H23 1.079 1.079 1.2
C11–H24 0.947 1.076 156.1

# N#C[C@@](O)(C[N+](=O)[O-])c1ccc([N+](=O)[O-])cc1

Energy above the relaxed shape: 52.6 kcal/mol

N1: force (30.8, 62.9, 81.4); at (0.065, -2.557, -2.522)
C2: force (-6.4, -61.6, -78.5); at (0.463, -1.862, -1.621)
C3: force (-54.9, 6.8, 65.3); at (1.128, -0.988, -0.616)
O4: force (-50.7, 39.2, -31.0); at (1.857, -1.742, 0.423)
C5: force (-6.3, -66.9, 43.6); at (1.902, 0.178, -1.252)
N6: force (-34.8, -6.5, 79.3); at (2.956, -0.416, -2.059)
O7: force (44.5, 105.9, -164.0); at (3.241, 0.195, -2.968)
O8: force (28.8, -86.7, 44.7); at (3.524, -1.394, -1.724)
C9: force (7.4, -13.3, -41.8); at (-0.096, -0.301, 0.173)
C10: force (-15.4, 13.2, -2.7); at (0.029, -0.109, 1.544)
C11: force (-10.6, -10.0, -1.2); at (-0.991, 0.589, 2.179)
C12: force (39.1, 55.6, 252.6); at (-2.093, 0.997, 1.364)
N13: force (-44.7, -43.8, 50.5); at (-3.143, 1.772, 2.106)
O14: force (22.6, 12.1, -3.0); at (-4.166, 2.071, 1.495)
O15: force (16.2, 12.9, -58.2); at (-3.110, 1.758, 3.378)
C16: force (-103.2, 3.2, -235.9); at (-2.216, 0.758, 0.159)
C17: force (84.0, -32.5, -8.2); at (-1.261, 0.105, -0.542)
H18: force (37.1, -16.7, -16.5); at (2.610, -2.044, -0.042)
H19: force (-18.5, 23.5, -18.4); at (1.288, 0.730, -1.889)
H20: force (2.6, 11.3, 6.2); at (2.380, 0.724, -0.463)
H21: force (1.8, -0.7, 7.1); at (0.900, -0.485, 2.041)
H22: force (0.9, 5.9, -18.8); at (-1.027, 0.697, 3.273)
H23: force (38.9, -13.3, 35.9); at (-3.139, 1.119, -0.460)
H24: force (-9.4, -0.5, 11.6); at (-1.268, -0.035, -1.627)

Bond to hydrogen, length, relaxed length, force on H away from its neighbour:
O4–H18 0.935 0.966 43.5
C5–H19 1.043 1.085 34.6
C5–H20 1.072 1.088 11.5
C10–H21 1.071 1.078 5.0
C11–H22 1.100 1.079 -18.1
C16–H23 1.169 1.078 -53.9
C17–H24 1.094 1.082 -11.4